Bond lengths and angles, computed (isolated molecules, atoms numbered as in the SMILES, hydrogens last)

**CC(C)[C@@H](O)/C=C\C(=O)C(N)=O**

bond,length (Å)
C1-C2,1.522
C2-C3,1.525
C2-C4,1.522
C4-O5,1.420
C4-C6,1.511
C6=C7,1.343
C7-C8,1.463
C8=O9,1.222
C8-C10,1.537
C10-N11,1.345
C10=O12,1.215
C1-H13,1.090
C1-H14,1.086
C1-H15,1.092
C2-H16,1.095
C3-H17,1.090
C3-H18,1.092
C3-H19,1.089
C4-H20,1.097
O5-H21,0.964
C6-H22,1.085
C7-H23,1.080
N11-H24,1.004
N11-H25,1.002

angle,value (degrees)
C1-C2-C3,110.5
C1-C2-C4,110.9
C3-C2-C4,110.3
C2-C4-O5,108.6
C2-C4-C6,111.5
O5-C4-C6,109.7
C4-C6-C7,126.2
C6-C7-C8,123.4
C7-C8-O9,125.2
C7-C8-C10,115.8
O9-C8-C10,119.0
C8-C10-N11,112.7
C8-C10-O12,121.5
N11-C10-O12,125.8

**O=C(Nc1cnc2ncccc2c1)Nc1cccc2ccnnc12**

bond,length (Å)
O1=C2,1.214
C2-N3,1.378
N3-C4,1.397
C4:C5,1.424
C5:N6,1.305
N6:C7,1.362
C7:N8,1.356
N8:C9,1.314
C9:C10,1.413
C10:C11,1.368
C11:C12,1.413
C12:C13,1.414
C2-N14,1.375
N14-C15,1.387
C15:C16,1.375
C16:C17,1.416
C17:C18,1.369
C18:C19,1.415
C19:C20,1.402
C20:C21,1.373
C21:N22,1.355
N22:N23,1.303
N23:C24,1.356
C13:C4,1.371
C24:C15,1.434
C12:C7,1.415
C24:C19,1.412
N3-H25,1.005
C5-H26,1.088
C9-H27,1.083
C10-H28,1.080
C11-H29,1.082
C13-H30,1.077
N14-H31,1.011
C16-H32,1.076
C17-H33,1.081
C18-H34,1.081
C20-H35,1.081
C21-H36,1.080

angle,value (degrees)
O1-C2-N3,123.8
O1-C2-N14,124.3
N3-C2-N14,112.0
C2-N3-C4,126.7
N3-C4-C5,115.9
N3-C4-C13,126.0
C5-C4-C13,118.1
C4-C5-N6,125.3
C5-N6-C7,117.6
N6-C7-N8,115.8
N6-C7-C12,121.4
N8-C7-C12,122.8
C7-N8-C9,117.3
N8-C9-C10,124.4

**CC[C@@]1(C[C@@H](C)C[C@]2(N)CCSCS2)CCCOC1**

bond,length (Å)
C1-C2,1.524
C2-C3,1.537
C3-C4,1.537
C4-C5,1.544
C5-C6,1.526
C5-C7,1.532
C7-C8,1.537
C8-N9,1.453
C8-C10,1.531
C10-C11,1.528
C11-S12,1.822
S12-C13,1.800
C13-S14,1.810
C3-C15,1.536
C15-C16,1.524
C16-C17,1.518
C17-O18,1.416
O18-C19,1.415
C19-C3,1.534
S14-C8,1.863
C1-H20,1.090
C1-H21,1.090
C1-H22,1.090
C2-H23,1.093
C2-H24,1.091
C4-H25,1.095
C4-H26,1.095
C5-H27,1.091
C6-H28,1.088
C6-H29,1.088
C6-H30,1.092
C7-H31,1.095
C7-H32,1.095
N9-H33,1.012
N9-H34,1.014
C10-H35,1.093
C10-H36,1.086
C11-H37,1.089
C11-H38,1.088
C13-H39,1.088
C13-H40,1.089
C15-H41,1.091
C15-H42,1.096
C16-H43,1.091
C16-H44,1.092
C17-H45,1.088
C17-H46,1.099
C19-H47,1.089
C19-H48,1.100

angle,value (degrees)
C1-C2-C3,115.3
C2-C3-C4,112.6
C2-C3-C15,111.8
C2-C3-C19,108.5
C4-C3-C15,108.0
C4-C3-C19,109.0
C15-C3-C19,106.7
C3-C4-C5,116.7
C4-C5-C6,110.9
C4-C5-C7,108.1
C6-C5-C7,113.9
C5-C7-C8,121.5
C7-C8-N9,105.8
C7-C8-C10,113.7

**COCc1ccc(F)cc1**

bond,length (Å)
C1-O2,1.412
O2-C3,1.412
C3-C4,1.509
C4:C5,1.395
C5:C6,1.388
C6:C7,1.385
C7-F8,1.344
C7:C9,1.381
C9:C10,1.393
C10:C4,1.391
C1-H11,1.086
C1-H12,1.094
C1-H13,1.093
C3-H14,1.096
C3-H15,1.089
C5-H16,1.081
C6-H17,1.080
C9-H18,1.080
C10-H19,1.082

angle,value (degrees)
C1-O2-C3,112.1
O2-C3-C4,113.0
C3-C4-C5,119.7
C3-C4-C10,121.2
C5-C4-C10,119.0
C4-C5-C6,120.9
C5-C6-C7,118.5
C6-C7-F8,118.7
C6-C7-C9,122.3
F8-C7-C9,118.9
C7-C9-C10,118.3
C9-C10-C4,121.0

**C[S@@](=O)/C=C\CCl**

bond,length (Å)
C1-S2,1.800
S2=O3,1.480
S2-C4,1.773
C4=C5,1.335
C5-C6,1.491
C6-Cl7,1.795
C1-H8,1.087
C1-H9,1.087
C1-H10,1.088
C4-H11,1.084
C5-H12,1.084
C6-H13,1.087
C6-H14,1.081

angle,value (degrees)
C1-S2-O3,106.6
C1-S2-C4,95.3
O3-S2-C4,110.3
S2-C4-C5,127.6
C4-C5-C6,127.9
C5-C6-Cl7,108.6

**COc1cscc1C**

bond,length (Å)
C1-O2,1.415
O2-C3,1.356
C3:C4,1.368
C4:S5,1.717
S5:C6,1.713
C6:C7,1.363
C7-C8,1.494
C7:C3,1.430
C1-H9,1.092
C1-H10,1.085
C1-H11,1.092
C4-H12,1.075
C6-H13,1.077
C8-H14,1.088
C8-H15,1.090
C8-H16,1.090

angle,value (degrees)
C1-O2-C3,114.8
O2-C3-C4,127.8
O2-C3-C7,118.4
C4-C3-C7,113.9
C3-C4-S5,110.7
C4-S5-C6,91.9
S5-C6-C7,112.8
C6-C7-C8,126.4
C6-C7-C3,110.7
C8-C7-C3,122.8